# Conformers (calculated, gas phase, atoms numbered as in the SMILES, hydrogens last, ±0.1 kcal/mol)

## C[P@](CN)[C@@H]1CC[C@H]2SN[C@H](S(N)(=O)=O)[C@@H]21

{"conformer": "1", "shape": "C1-P2-C3-N4 73°; P2-C3-N4-H22 -175°; C1-P2-C5-C6 38°; N10-C11-S12-N13 156°; C11-S12-N13-H32 97°; hydrogen bond N10-H···O14 2.28 Å", "energy_above_the_lowest_kcal_per_mol": 0.00}
{"conformer": "2", "shape": "C1-P2-C3-N4 72°; P2-C3-N4-H22 -175°; C1-P2-C5-C6 39°; N10-C11-S12-N13 156°; C11-S12-N13-H32 -69°; hydrogen bond N10-H···O14 2.23 Å", "energy_above_the_lowest_kcal_per_mol": 0.28}
{"conformer": "3", "shape": "C1-P2-C3-N4 74°; P2-C3-N4-H22 52°; C1-P2-C5-C6 39°; N10-C11-S12-N13 156°; C11-S12-N13-H32 -132°; hydrogen bond N10-H···O14 2.28 Å", "energy_above_the_lowest_kcal_per_mol": 0.35}
{"conformer": "4", "shape": "C1-P2-C3-N4 89°; P2-C3-N4-H22 -66°; C1-P2-C5-C6 -57°; N10-C11-S12-N13 150°; C11-S12-N13-H32 105°; hydrogen bond N10-H···O14 2.19 Å", "energy_above_the_lowest_kcal_per_mol": 1.99}
{"conformer": "5", "shape": "C1-P2-C3-N4 -165°; P2-C3-N4-H22 -61°; C1-P2-C5-C6 -52°; N10-C11-S12-N13 34°; C11-S12-N13-H32 -121°; hydrogen bond N4-H···O15 2.13 Å", "energy_above_the_lowest_kcal_per_mol": 2.36}

## C=C[C@H](COC)C[C@H](C=C)C1CC1

{"conformer": "1", "shape": "C1-C2-C3-C4 -120°; C2-C3-C4-O5 -67°; C3-C4-O5-C6 178°; C2-C3-C7-C8 -176°; C3-C7-C8-C9 -176°", "energy_above_the_lowest_kcal_per_mol": 0.00}
{"conformer": "2", "shape": "C1-C2-C3-C4 -120°; C2-C3-C4-O5 -63°; C3-C4-O5-C6 -180°; C2-C3-C7-C8 -69°; C3-C7-C8-C9 -67°", "energy_above_the_lowest_kcal_per_mol": 0.82}
{"conformer": "3", "shape": "C1-C2-C3-C4 -105°; C2-C3-C4-O5 175°; C3-C4-O5-C6 179°; C2-C3-C7-C8 -66°; C3-C7-C8-C9 75°", "energy_above_the_lowest_kcal_per_mol": 1.11}
{"conformer": "4", "shape": "C1-C2-C3-C4 -122°; C2-C3-C4-O5 -68°; C3-C4-O5-C6 177°; C2-C3-C7-C8 178°; C3-C7-C8-C9 -178°", "energy_above_the_lowest_kcal_per_mol": 1.24}
{"conformer": "5", "shape": "C1-C2-C3-C4 -124°; C2-C3-C4-O5 61°; C3-C4-O5-C6 -180°; C2-C3-C7-C8 -180°; C3-C7-C8-C9 177°", "energy_above_the_lowest_kcal_per_mol": 1.74}

## C=C[C@H](COC)C[C@@H](C=C)C1CC1

{"conformer": "1", "shape": "C1-C2-C3-C4 -120°; C2-C3-C4-O5 -69°; C3-C4-O5-C6 179°; C2-C3-C7-C8 179°; C3-C7-C8-C9 59°", "energy_above_the_lowest_kcal_per_mol": 0.00}
{"conformer": "2", "shape": "C1-C2-C3-C4 -108°; C2-C3-C4-O5 177°; C3-C4-O5-C6 180°; C2-C3-C7-C8 -67°; C3-C7-C8-C9 174°", "energy_above_the_lowest_kcal_per_mol": 0.20}
{"conformer": "3", "shape": "C1-C2-C3-C4 -108°; C2-C3-C4-O5 -62°; C3-C4-O5-C6 180°; C2-C3-C7-C8 -66°; C3-C7-C8-C9 173°", "energy_above_the_lowest_kcal_per_mol": 0.58}
{"conformer": "4", "shape": "C1-C2-C3-C4 -111°; C2-C3-C4-O5 64°; C3-C4-O5-C6 -179°; C2-C3-C7-C8 -66°; C3-C7-C8-C9 174°", "energy_above_the_lowest_kcal_per_mol": 1.03}
{"conformer": "5", "shape": "C1-C2-C3-C4 -112°; C2-C3-C4-O5 178°; C3-C4-O5-C6 180°; C2-C3-C7-C8 -59°; C3-C7-C8-C9 176°", "energy_above_the_lowest_kcal_per_mol": 1.71}

## CP(C)/C=C/C[N+](=O)[O-]

{"conformer": "1", "shape": "C1-P2-C4-C5 -122°; C4-C5-C6-N7 -119°; C5-C6-N7-O8 -59°", "energy_above_the_lowest_kcal_per_mol": 0.00}
{"conformer": "2", "shape": "C1-P2-C4-C5 -128°; C4-C5-C6-N7 -119°; C5-C6-N7-O8 -70°", "energy_above_the_lowest_kcal_per_mol": 0.40}
{"conformer": "3", "shape": "C1-P2-C4-C5 130°; C4-C5-C6-N7 0°; C5-C6-N7-O8 90°", "energy_above_the_lowest_kcal_per_mol": 0.73}
{"conformer": "4", "shape": "C1-P2-C4-C5 -50°; C4-C5-C6-N7 -1°; C5-C6-N7-O8 -89°", "energy_above_the_lowest_kcal_per_mol": 4.30}